**Enthalpies of isomers, calculated (gas phase, 298.15 K)**

C5H8BrNO2 (±0.8 kJ/mol):

isomer: ΔH relative to the lowest isomer listed (kJ/mol)
CC(=O)N[C@@H](O)/C=C\Br: 2
CC(=O)N[C@@H](O)/C=C/Br: 0

C9H12N6O2 (±3 kJ/mol):

N[C@@]1(/C=N/O)C[C@H](C(=O)c2nccnn2)CN1: 287
C[C@@H](CCOc1cncnc1)Nc1nnon1: 278
CC[C@@H](OC#N)N(N)c1cc(/C=N/O)ncn1: 278
CN(/C=N/O)COc1cc(N)c2[nH]cnc2n1: 114
NC(=O)Nc1cnnnc1C(=O)[C@@H]1CCCN1: 83
CC(C)n1nc(CC(=O)c2nc[nH]n2)nc1O: 0

C6H10OS2 (±0.8 kJ/mol):

C[S@@](=O)C1=CCC[C@@H]1S: 1
C[S@@](=O)C1=CCC[C@H]1S: 0

C13H13N3O2 (±3 kJ/mol):

O/N=C/c1ccc(Cc2ccnc(NO)c2)cc1: 351
C[C@@H](N)c1nc(C=O)cc2cc3c(c(O)c12)NC3: 181
O=C(Oc1ncnc2ccccc12)[C@@H]1CCNC1: 60
Cc1nc(N(C)c2ccccc2)ncc1C(=O)O: 0